**Conformers, computed (isolated molecules, atoms numbered as in the SMILES, hydrogens last, ±0.1 kcal/mol)**

CC[C@]1(N(C)[C@H](C)CNC(C)=O)CO[C@]1(C=O)OCOC

conformer	shape	relative energy (kcal/mol)
1	C1-C2-C3-N4 168°; C2-C3-N4-C5 54°; C3-N4-C6-C7 -17°; N4-C6-C8-N9 59°; C6-C8-N9-C10 107°	0.00
2	C1-C2-C3-N4 170°; C2-C3-N4-C5 47°; C3-N4-C6-C7 35°; N4-C6-C8-N9 -45°; C6-C8-N9-C10 -73°; hydrogen bond N9-H···O17 2.11 Å	1.02
3	C1-C2-C3-N4 173°; C2-C3-N4-C5 62°; C3-N4-C6-C7 -44°; N4-C6-C8-N9 58°; C6-C8-N9-C10 -105°	3.05
4	C1-C2-C3-N4 -78°; C2-C3-N4-C5 -72°; C3-N4-C6-C7 -91°; N4-C6-C8-N9 -61°; C6-C8-N9-C10 -94°	4.66
5	C1-C2-C3-N4 170°; C2-C3-N4-C5 62°; C3-N4-C6-C7 -49°; N4-C6-C8-N9 -97°; C6-C8-N9-C10 -76°	6.84

CC[C@]1(N(C)[C@H](C)CNC(C)=O)CO[C@@]1(C=O)OCOC

conformer	shape	relative energy (kcal/mol)
1	C1-C2-C3-N4 61°; C2-C3-N4-C5 -90°; C3-N4-C6-C7 180°; N4-C6-C8-N9 65°; C6-C8-N9-C10 105°; hydrogen bond N9-H···O18 1.99 Å	0.00
2	C1-C2-C3-N4 170°; C2-C3-N4-C5 -71°; C3-N4-C6-C7 -99°; N4-C6-C8-N9 -175°; C6-C8-N9-C10 -99°	2.27
3	C1-C2-C3-N4 177°; C2-C3-N4-C5 65°; C3-N4-C6-C7 -139°; N4-C6-C8-N9 -163°; C6-C8-N9-C10 77°	2.57
4	C1-C2-C3-N4 -59°; C2-C3-N4-C5 -173°; C3-N4-C6-C7 -64°; N4-C6-C8-N9 -166°; C6-C8-N9-C10 -102°	4.76
5	C1-C2-C3-N4 58°; C2-C3-N4-C5 -86°; C3-N4-C6-C7 177°; N4-C6-C8-N9 -171°; C6-C8-N9-C10 84°	5.45

CC[C@]1(N(C)[C@@H](C)CNC(C)=O)CO[C@@]1(C=O)OCOC

conformer	shape	relative energy (kcal/mol)
1	C1-C2-C3-N4 160°; C2-C3-N4-C5 -68°; C3-N4-C6-C7 144°; N4-C6-C8-N9 164°; C6-C8-N9-C10 -75°	0.00
2	C1-C2-C3-N4 63°; C2-C3-N4-C5 -145°; C3-N4-C6-C7 117°; N4-C6-C8-N9 177°; C6-C8-N9-C10 102°	0.34
3	C1-C2-C3-N4 57°; C2-C3-N4-C5 -174°; C3-N4-C6-C7 71°; N4-C6-C8-N9 171°; C6-C8-N9-C10 -89°	1.12
4	C1-C2-C3-N4 176°; C2-C3-N4-C5 69°; C3-N4-C6-C7 -174°; N4-C6-C8-N9 171°; C6-C8-N9-C10 -85°	1.64
5	C1-C2-C3-N4 166°; C2-C3-N4-C5 -174°; C3-N4-C6-C7 -79°; N4-C6-C8-N9 162°; C6-C8-N9-C10 -82°	1.70

CC[C@]1(N(C)C)N[C@H](P(C)C)[C@@](C)(C(=O)O)[C@]1(P(C)C)[Si](C)(C)C

conformer	shape	relative energy (kcal/mol)
1	C1-C2-C3-N4 67°; C2-C3-N4-C5 26°; N7-C8-P9-C10 178°; C8-C12-C14-O15 -132°; C12-C14-O16-H47 21°	0.00
2	C1-C2-C3-N4 71°; C2-C3-N4-C5 -118°; N7-C8-P9-C10 176°; C8-C12-C14-O15 6°; C12-C14-O16-H47 180°	1.22
3	C1-C2-C3-N4 63°; C2-C3-N4-C5 -99°; N7-C8-P9-C10 -52°; C8-C12-C14-O15 -153°; C12-C14-O16-H47 -179°	1.51
4	C1-C2-C3-N4 153°; C2-C3-N4-C5 -89°; N7-C8-P9-C10 77°; C8-C12-C14-O15 16°; C12-C14-O16-H47 -8°	3.55
5	C1-C2-C3-N4 146°; C2-C3-N4-C5 -79°; N7-C8-P9-C10 165°; C8-C12-C14-O15 -117°; C12-C14-O16-H47 10°; hydrogen bond O16-H···N4 1.63 Å	4.97

CC[C@]1(N(C)C)N[C@@H](P(C)C)[C@](C)(C(=O)O)[C@]1(P(C)C)[Si](C)(C)C

conformer	shape	relative energy (kcal/mol)
1	C1-C2-C3-N4 62°; C2-C3-N4-C5 37°; N7-C8-P9-C10 -173°; C8-C12-C14-O15 -38°; C12-C14-O16-H47 178°	0.00
2	C1-C2-C3-N4 67°; C2-C3-N4-C5 33°; N7-C8-P9-C10 -63°; C8-C12-C14-O15 -22°; C12-C14-O16-H47 -179°	0.75
3	C1-C2-C3-N4 66°; C2-C3-N4-C5 -93°; N7-C8-P9-C10 -61°; C8-C12-C14-O15 -19°; C12-C14-O16-H47 180°	2.19
4	C1-C2-C3-N4 64°; C2-C3-N4-C5 -99°; N7-C8-P9-C10 57°; C8-C12-C14-O15 -4°; C12-C14-O16-H47 20°	4.03
5	C1-C2-C3-N4 68°; C2-C3-N4-C5 32°; N7-C8-P9-C10 -63°; C8-C12-C14-O15 -24°; C12-C14-O16-H47 -2°	4.22

CC[C@]1(N(C)c2ccccc2)CSC[C@H]1C(=O)c1ccccn1

conformer	shape	relative energy (kcal/mol)
1	C1-C2-C3-N4 49°; C2-C3-N4-C5 -109°; C3-N4-C6-C7 -47°; C14-C15-C16-O17 83°; C15-C16-C18-C19 -166°	0.00
2	C1-C2-C3-N4 62°; C2-C3-N4-C5 -126°; C3-N4-C6-C7 50°; C14-C15-C16-O17 46°; C15-C16-C18-C19 -159°	1.60
3	C1-C2-C3-N4 58°; C2-C3-N4-C5 79°; C3-N4-C6-C7 60°; C14-C15-C16-O17 92°; C15-C16-C18-C19 179°	2.01
4	C1-C2-C3-N4 -58°; C2-C3-N4-C5 97°; C3-N4-C6-C7 -128°; C14-C15-C16-O17 94°; C15-C16-C18-C19 178°	3.23
5	C1-C2-C3-N4 179°; C2-C3-N4-C5 -100°; C3-N4-C6-C7 141°; C14-C15-C16-O17 80°; C15-C16-C18-C19 -164°	3.62